**Conformers of C=C[C@@H]1C(=O)NC(=O)[C@H]1OC (computed, isolated molecules, atoms numbered as in the SMILES, hydrogens last, from a machine-learned potential, ±0.4 kJ/mol)**

conformer  shape                                  relative energy (kJ/mol)
1          C1-C2-C3-C4 142°; C7-C9-O10-C11 -79°   0.0
2          C1-C2-C3-C4 -126°; C7-C9-O10-C11 -80°  2.1
3          C1-C2-C3-C4 -3°; C7-C9-O10-C11 -78°    3.7
4          C1-C2-C3-C4 117°; C7-C9-O10-C11 -76°   4.9
5          C1-C2-C3-C4 141°; C7-C9-O10-C11 56°    7.3